**Conformers of C/N=C(/C[Si](C)(C)C)C1CC1 (calculated, isolated molecules, atoms numbered as in the SMILES, hydrogens last, from a machine-learned potential, ±0.4 kJ/mol)**

conformer: shape | relative energy (kJ/mol)
- 1: N2-C3-C4-Si5 -75°; C3-C4-Si5-C6 -48°; N2-C3-C9-C10 159° | 0.0
- 2: N2-C3-C4-Si5 -89°; C3-C4-Si5-C6 153°; N2-C3-C9-C10 99° | 7.3
- 3: N2-C3-C4-Si5 -67°; C3-C4-Si5-C6 79°; N2-C3-C9-C10 72° | 8.8
- 4: N2-C3-C4-Si5 10°; C3-C4-Si5-C6 -68°; N2-C3-C9-C10 68° | 9.8